Conformers of CN(C)CNc1cccc(N)c1 (calculated, gas phase, atoms numbered as in the SMILES, hydrogens last, ±0.1 kcal/mol)

conformer: shape | ΔE (kcal/mol)
- 1: C1-N2-C4-N5 -174°; N2-C4-N5-C6 85°; C4-N5-C6-C7 155°; C9-C10-N11-H25 157° | 0.00
- 2: C1-N2-C4-N5 -61°; N2-C4-N5-C6 -62°; C4-N5-C6-C7 -11°; C9-C10-N11-H25 -155° | 1.01
- 3: C1-N2-C4-N5 -71°; N2-C4-N5-C6 -175°; C4-N5-C6-C7 164°; C9-C10-N11-H25 25° | 1.04
- 4: C1-N2-C4-N5 64°; N2-C4-N5-C6 -113°; C4-N5-C6-C7 -157°; C9-C10-N11-H25 155° | 1.30
- 5: C1-N2-C4-N5 62°; N2-C4-N5-C6 80°; C4-N5-C6-C7 34°; C9-C10-N11-H25 26° | 1.36